## Conformers of CC(=O)N/C=C(\c1ccc(F)cc1)C1CC1 (computed, gas phase, atoms numbered as in the SMILES, hydrogens last, ±0.1 kcal/mol)

conformer: shape | energy above the lowest (kcal/mol)
- 1: C1-C2-N4-C5 -179°; C2-N4-C5-C6 -177°; C5-C6-C7-C8 56°; C5-C6-C14-C15 -30° | 0.00
- 2: C1-C2-N4-C5 -179°; C2-N4-C5-C6 -177°; C5-C6-C7-C8 -131°; C5-C6-C14-C15 -36° | 0.05
- 3: C1-C2-N4-C5 177°; C2-N4-C5-C6 179°; C5-C6-C7-C8 -89°; C5-C6-C14-C15 96° | 0.35
- 4: C1-C2-N4-C5 2°; C2-N4-C5-C6 -174°; C5-C6-C7-C8 51°; C5-C6-C14-C15 -36° | 1.76